# Bond lengths and angles, computed (isolated molecules, atoms numbered as in the SMILES, hydrogens last)

## C#CC[C@H](N)Cc1ccc(Cl)cc1

bond	length (Å)
C1#C2	1.206
C2-C3	1.461
C3-C4	1.529
C4-N5	1.457
C4-C6	1.528
C6-C7	1.503
C7:C8	1.396
C8:C9	1.389
C9:C10	1.389
C10-Cl11	1.732
C10:C12	1.387
C12:C13	1.391
C13:C7	1.394

angle	value (degrees)
C1-C2-C3	177.7
C2-C3-C4	112.0
C3-C4-N5	108.7
C3-C4-C6	109.9
N5-C4-C6	109.3
C4-C6-C7	112.1
C6-C7-C8	120.5
C6-C7-C13	121.2
C8-C7-C13	118.3
C7-C8-C9	121.3
C8-C9-C10	119.1
C9-C10-Cl11	119.4
C9-C10-C12	121.0
Cl11-C10-C12	119.6

## C#CC[C@H](N)S(C)(=O)=O

bond	length (Å)
C1#C2	1.205
C2-C3	1.459
C3-C4	1.537
C4-N5	1.444
C4-S6	1.795
S6-C7	1.762
S6=O8	1.437
S6=O9	1.435

angle	value (degrees)
C1-C2-C3	177.4
C2-C3-C4	109.8
C3-C4-N5	116.5
C3-C4-S6	107.2
N5-C4-S6	107.4
C4-S6-C7	104.0
C4-S6-O8	106.8
C4-S6-O9	107.8
C7-S6-O8	108.5
C7-S6-O9	108.7
O8-S6-O9	119.9